# Conformers, computed (isolated molecules, atoms numbered as in the SMILES, hydrogens last, from a machine-learned potential, ±0.4 kJ/mol)

## C1C[C@@H]2CN[C@@H]3SCC[C@]23C1

| conformer | shape | relative energy (kJ/mol) |
| --- | --- | --- |
| 1 | differs in other angles | 0.0 |
| 2 | differs in other angles | 4.0 |

## C1C[C@@H]2CN[C@H]3SCC[C@@]23C1

| conformer | shape | relative energy (kJ/mol) |
| --- | --- | --- |
| 1 | differs in other angles | 0.0 |
| 2 | differs in other angles | 0.4 |
| 3 | differs in other angles | 6.7 |
| 4 | differs in other angles | 8.1 |

## CN(C(=O)O)S(=O)(=O)c1nc(F)no1

| conformer | shape | relative energy (kJ/mol) |
| --- | --- | --- |
| 1 | C1-N2-C3-O4 -12°; N2-C3-O5-H18 179°; C1-N2-S6-O7 143°; N2-S6-C9-N10 36° | 0.0 |
| 2 | C1-N2-C3-O4 -12°; N2-C3-O5-H18 179°; C1-N2-S6-O7 5°; N2-S6-C9-N10 41° | 0.1 |
| 3 | C1-N2-C3-O4 -3°; N2-C3-O5-H18 2°; C1-N2-S6-O7 172°; N2-S6-C9-N10 -11°; hydrogen bond O5-H···O7 1.75 Å | 1.0 |
| 4 | C1-N2-C3-O4 169°; N2-C3-O5-H18 178°; C1-N2-S6-O7 -7°; N2-S6-C9-N10 -147° | 2.6 |
| 5 | C1-N2-C3-O4 -1°; N2-C3-O5-H18 1°; C1-N2-S6-O7 170°; N2-S6-C9-N10 -92°; hydrogen bond O5-H···O7 1.75 Å | 2.9 |

## O=S(=O)(Nc1cc2nnccc2s1)c1ccnnc1

| conformer | shape | relative energy (kJ/mol) |
| --- | --- | --- |
| 1 | O1-S2-N4-C5 170°; S2-N4-C5-C6 57°; O1-S2-C14-C15 157° | 0.0 |
| 2 | O1-S2-N4-C5 -176°; S2-N4-C5-C6 134°; O1-S2-C14-C15 -161° | 0.4 |
| 3 | O1-S2-N4-C5 -172°; S2-N4-C5-C6 -61°; O1-S2-C14-C15 16° | 1.9 |
| 4 | O1-S2-N4-C5 23°; S2-N4-C5-C6 -113°; O1-S2-C14-C15 -3° | 9.9 |
| 5 | O1-S2-N4-C5 21°; S2-N4-C5-C6 -110°; O1-S2-C14-C15 165° | 10.7 |

## Brc1cccc(CC2CCC2)c1

| conformer | shape | relative energy (kJ/mol) |
| --- | --- | --- |
| 1 | C5-C6-C7-C8 83°; C6-C7-C8-C9 69° | 0.0 |
| 2 | C5-C6-C7-C8 90°; C6-C7-C8-C9 55° | 1.8 |
| 3 | C5-C6-C7-C8 78°; C6-C7-C8-C9 172° | 3.1 |
| 4 | C5-C6-C7-C8 90°; C6-C7-C8-C9 51° | 6.0 |

## CC(C)[N@@]1C[C@@H]1S(C)(=O)=O

| conformer | shape | relative energy (kJ/mol) |
| --- | --- | --- |
| 1 | C1-C2-N4-C5 -152°; C5-C6-S7-C8 -127° | 0.0 |
| 2 | C1-C2-N4-C5 -153°; C5-C6-S7-C8 -34° | 4.4 |
| 3 | C1-C2-N4-C5 85°; C5-C6-S7-C8 94° | 9.0 |
| 4 | C1-C2-N4-C5 80°; C5-C6-S7-C8 -32° | 19.0 |